Calculated geometry (isolated molecules, Å, at the energy minimum):

41
C13H20N4O3S
H -2.6604 1.9513 0.5175
H 1.6843 2.5767 2.2822
C -0.9797 -0.3244 0.6981
C 1.1150 0.6389 1.6422
H -3.7097 1.4810 1.8312
H 2.2759 1.5303 -2.6369
H 0.7221 1.7170 3.4618
C -2.6792 1.4242 1.4756
H 1.4834 1.0053 -4.9304
H -0.4593 2.7158 0.8363
H 2.0228 0.1935 2.0553
N 0.5030 -2.0688 -0.8322
H -2.3545 3.0299 2.8211
O -1.9420 -1.8738 -1.2239
C 0.2496 -1.6346 -3.2168
H -0.3221 3.7211 2.2504
H 1.3205 -2.6284 1.0318
N 1.4433 -0.1353 -1.7671
H 3.8133 -3.0678 -1.8649
N 2.7238 -2.8641 -0.3773
H 0.1332 -1.0751 -5.2825
C -1.7848 2.1691 2.4688
C 0.8109 1.9287 2.3915
H -0.2839 -0.5656 2.5966
C 0.7535 -1.2471 -1.9806
S -1.0127 -1.9374 -0.1403
C -2.3800 -0.0527 1.2355
H 1.3292 0.8442 0.5928
H -0.7253 0.3739 -0.1026
C -0.4346 2.6849 1.9301
O 2.9115 -2.7569 -1.7657
C 1.5517 -2.5184 -0.0143
C 0.5040 -0.8140 -4.3020
O -1.0917 -2.9654 0.8462
C 1.2534 0.3423 -4.1097
H -2.5015 -0.6220 2.1612
N 0.0655 -0.3682 1.6718
C 1.6983 0.6358 -2.8298
H -1.6173 1.5457 3.3519
H -0.3156 -2.5486 -3.3018
H -3.1141 -0.4409 0.5286
SMILES: O=S(=O)([C@H]1CCCCCCN1)N(/C=N\O)c1ccccn1